## Calculated geometry (gas phase, Å, at the energy minimum)

26
C10H11NO3S
H 1.96 -1.86 1.74
C 1.66 -1.23 -0.28
C -2.42 1.15 -0.26
C -2.39 0.37 1.06
N -0.48 1.11 2.49
H -2.26 1.91 2.67
O 0.18 0.08 1.77
C 0.39 -1.96 -2.28
C 2.12 -0.67 -1.43
C 2.16 -1.00 1.11
H 3.24 -0.83 1.10
H -0.43 1.93 -0.23
O -3.47 1.50 -0.74
C -1.10 1.41 -0.92
C -1.70 1.16 2.13
C 1.54 0.22 1.78
H -1.25 2.01 -1.82
H 1.62 -0.76 -3.59
H -3.42 0.19 1.35
H 2.96 0.02 -1.46
S 0.33 -2.27 -0.60
H -0.30 -2.44 -2.95
O 2.14 1.14 2.23
H -1.87 -0.57 0.90
H -0.62 0.46 -1.18
C 1.40 -1.08 -2.59

Structure: CC(=O)C/C=N\OC(=O)Cc1cccs1

18
C6H8O3S
O -0.26 -0.70 -1.56
H 2.07 0.50 1.66
C -0.86 -1.68 -2.42
C 0.12 0.42 -2.20
H -0.90 -0.86 1.93
H 0.38 -0.86 3.19
C 0.98 1.16 -0.03
H -1.13 -2.50 -1.76
H -0.15 -2.01 -3.17
C 0.74 1.41 -1.29
H -1.28 -0.34 3.60
H 1.01 2.35 -1.74
O 0.55 1.90 3.60
O -0.03 0.61 -3.38
C -0.52 -0.37 2.82
C 1.16 0.92 1.24
S -0.12 1.34 2.42
H -1.74 -1.27 -2.91

Structure: COC(=O)C=C=C[S@@](C)=O

12
C3H5F3O
O 0.75 -0.37 -0.26
C -0.59 1.53 -0.62
F 0.42 2.37 -0.38
F -1.72 2.14 -0.24
C -0.44 0.23 0.14
F -0.65 1.34 -1.94
H -1.32 -0.38 -0.09
H 1.90 -2.00 0.07
H -0.45 0.47 1.20
C 0.95 -1.59 0.42
H 0.15 -2.30 0.21
H 1.01 -1.43 1.50

Structure: COCC(F)(F)F

25
C7H13F3O2
O -1.25 -1.71 0.09
C -1.30 2.64 0.80
H 2.41 -2.63 0.72
H -0.11 -1.17 -1.54
C 1.02 -1.04 0.26
H 1.74 -2.71 -0.90
C -0.84 0.56 -0.57
H 3.04 -0.28 0.25
H 0.82 -0.84 1.31
H -2.09 -1.50 -0.33
H 0.74 -3.17 0.48
O -2.09 0.53 -1.26
H 2.24 -0.18 -1.31
H 1.84 0.97 -0.04
H -0.27 0.95 1.48
F -2.37 3.04 0.11
C 2.09 -0.07 -0.24
F -0.23 3.27 0.28
H -2.00 0.69 1.23
C 1.50 -2.48 0.14
C -1.11 1.15 0.81
H -0.13 1.20 -1.11
H -1.92 0.53 -2.20
F -1.45 3.10 2.05
C -0.29 -0.86 -0.50

Structure: CC(C)[C@@H](O)[C@@H](O)CC(F)(F)F

25
C7H13F3O2
H 0.10 -0.41 -1.48
H -1.30 -0.23 0.55
H 1.00 1.93 0.21
O 1.86 -0.46 -0.51
H -0.02 -0.39 2.56
C -0.95 2.07 -0.65
H -1.55 1.59 -1.43
H -1.44 1.91 0.31
H 0.67 1.66 -2.81
F -0.97 -2.27 2.85
C -0.19 -2.07 0.62
F -2.43 -2.42 1.27
H 0.82 -2.40 0.88
C -1.15 -2.70 1.58
C 0.52 0.01 -0.57
H 2.22 1.60 -1.96
C 1.20 2.00 -1.92
H 1.25 3.09 -1.96
O 0.35 0.02 1.77
H -0.43 -2.46 -0.36
C -0.25 -0.55 0.62
C 0.48 1.54 -0.66
F -1.03 -4.03 1.61
H 2.21 -0.18 0.34
H -0.96 3.14 -0.85

Structure: CC(C)[C@@H](O)[C@H](O)CC(F)(F)F

25
C8H12F3NO
H 2.33 0.14 -1.98
C -0.77 -1.23 2.84
C -0.83 -0.15 0.74
H 0.95 -1.89 -0.19
C -1.00 0.77 -1.44
H -1.13 0.61 -2.51
H -1.24 -1.34 -0.99
O -0.93 -1.36 1.52
C 1.43 -0.92 -0.25
C 0.60 0.23 0.36
H -1.30 0.66 1.30
C -1.54 -0.37 -0.58
H 0.45 2.92 -0.84
C 0.48 0.89 -1.07
H 0.92 -0.82 -2.44
H -1.50 1.70 -1.18
F -1.69 -0.43 3.40
F -0.87 -2.42 3.40
N 0.98 2.21 -1.35
H 2.43 -1.01 0.17
H -2.62 -0.37 -0.48
H 1.11 0.82 1.12
C 1.37 -0.24 -1.64
H 1.95 2.30 -1.07
F 0.42 -0.71 3.17

Structure: N[C@@]12CC[C@@H]1[C@H](OC(F)(F)F)CC2